# Conformers, calculated (gas phase, atoms numbered as in the SMILES, hydrogens last, ±0.004 eV)

## COC[C@H](CC=O)c1ccncc1

conformer	shape	ΔE (eV)
1	C1-O2-C3-C4 179°; O2-C3-C4-C5 48°; C3-C4-C5-C6 65°; C4-C5-C6-O7 8°; C3-C4-C8-C9 -122°	0.000
2	C1-O2-C3-C4 179°; O2-C3-C4-C5 -61°; C3-C4-C5-C6 164°; C4-C5-C6-O7 -7°; C3-C4-C8-C9 56°	0.007
3	C1-O2-C3-C4 179°; O2-C3-C4-C5 53°; C3-C4-C5-C6 161°; C4-C5-C6-O7 -11°; C3-C4-C8-C9 -121°	0.018
4	C1-O2-C3-C4 -82°; O2-C3-C4-C5 -52°; C3-C4-C5-C6 78°; C4-C5-C6-O7 40°; C3-C4-C8-C9 -110°	0.038
5	C1-O2-C3-C4 -76°; O2-C3-C4-C5 -57°; C3-C4-C5-C6 163°; C4-C5-C6-O7 -8°; C3-C4-C8-C9 -118°	0.043

## COC[C@H](CCl)CC=O

conformer	shape	ΔE (eV)
1	C1-O2-C3-C4 177°; O2-C3-C4-C5 -57°; C3-C4-C5-Cl6 -65°; C3-C4-C7-C8 -168°; C4-C7-C8-O9 5°	0.000
2	C1-O2-C3-C4 -179°; O2-C3-C4-C5 -171°; C3-C4-C5-Cl6 -64°; C3-C4-C7-C8 -167°; C4-C7-C8-O9 3°	0.006
3	C1-O2-C3-C4 179°; O2-C3-C4-C5 62°; C3-C4-C5-Cl6 171°; C3-C4-C7-C8 -71°; C4-C7-C8-O9 -3°	0.007
4	C1-O2-C3-C4 -178°; O2-C3-C4-C5 62°; C3-C4-C5-Cl6 64°; C3-C4-C7-C8 -70°; C4-C7-C8-O9 -5°	0.019
5	C1-O2-C3-C4 -177°; O2-C3-C4-C5 63°; C3-C4-C5-Cl6 64°; C3-C4-C7-C8 -163°; C4-C7-C8-O9 2°	0.021

## COCC[C@H](C)CC=O

conformer	shape	ΔE (eV)
1	C1-O2-C3-C4 175°; O2-C3-C4-C5 -74°; C3-C4-C5-C6 -179°; C4-C5-C7-C8 -78°; C5-C7-C8-O9 -27°	0.000
2	C1-O2-C3-C4 -179°; O2-C3-C4-C5 -69°; C3-C4-C5-C6 -161°; C4-C5-C7-C8 -165°; C5-C7-C8-O9 8°	0.077
3	C1-O2-C3-C4 180°; O2-C3-C4-C5 -59°; C3-C4-C5-C6 -60°; C4-C5-C7-C8 -167°; C5-C7-C8-O9 6°	0.079
4	C1-O2-C3-C4 -180°; O2-C3-C4-C5 -174°; C3-C4-C5-C6 -62°; C4-C5-C7-C8 -165°; C5-C7-C8-O9 6°	0.098
5	C1-O2-C3-C4 -178°; O2-C3-C4-C5 -55°; C3-C4-C5-C6 -56°; C4-C5-C7-C8 -69°; C5-C7-C8-O9 -6°	0.099